## Conformers (calculated, gas phase, atoms numbered as in the SMILES, hydrogens last, machine-learned potential, ±0.4 kJ/mol)

### O=C(O)C(=O)/C=C/[C@@H](O)F

conformer: shape, ΔE (kJ/mol)
1: O1-C2-O3-H11 180°; O1-C2-C4-O5 -179°; C2-C4-C6-C7 179°; C6-C7-C8-O9 12°; C7-C8-O9-H15 -171°; hydrogen bond O3-H···O5 2.01 Å, 0.00
2: O1-C2-O3-H11 180°; O1-C2-C4-O5 -180°; C2-C4-C6-C7 2°; C6-C7-C8-O9 -120°; C7-C8-O9-H15 50°; hydrogen bond O3-H···O5 1.95 Å, 0.48
3: O1-C2-O3-H11 180°; O1-C2-C4-O5 -179°; C2-C4-C6-C7 177°; C6-C7-C8-O9 126°; C7-C8-O9-H15 -173°; hydrogen bond O3-H···O5 2.02 Å, 0.82
4: O1-C2-O3-H11 180°; O1-C2-C4-O5 -179°; C2-C4-C6-C7 1°; C6-C7-C8-O9 117°; C7-C8-O9-H15 50°; hydrogen bond O3-H···O5 1.95 Å, 3.11
5: O1-C2-O3-H11 -179°; O1-C2-C4-O5 178°; C2-C4-C6-C7 -3°; C6-C7-C8-O9 126°; C7-C8-O9-H15 -173°; hydrogen bond O3-H···O5 1.95 Å, 3.94

### O=C(O)C(=O)/C=C\[C@@H](O)F

1: O1-C2-O3-H11 177°; O1-C2-C4-O5 -170°; C2-C4-C6-C7 55°; C6-C7-C8-O9 -99°; C7-C8-O9-H15 54°; hydrogen bond O3-H···O5 2.00 Å; hydrogen bond O9-H···O1 1.94 Å, 0.00
2: O1-C2-O3-H11 -179°; O1-C2-C4-O5 177°; C2-C4-C6-C7 -160°; C6-C7-C8-O9 -61°; C7-C8-O9-H15 57°; hydrogen bond O3-H···O5 2.02 Å; hydrogen bond O9-H···O5 1.87 Å, 3.95
3: O1-C2-O3-H11 179°; O1-C2-C4-O5 -179°; C2-C4-C6-C7 170°; C6-C7-C8-O9 107°; C7-C8-O9-H15 -170°; hydrogen bond O3-H···O5 2.01 Å, 4.26
4: O1-C2-O3-H11 -180°; O1-C2-C4-O5 180°; C2-C4-C6-C7 -176°; C6-C7-C8-O9 153°; C7-C8-O9-H15 -171°; hydrogen bond O3-H···O5 2.00 Å, 4.84
5: O1-C2-O3-H11 -177°; O1-C2-C4-O5 172°; C2-C4-C6-C7 -38°; C6-C7-C8-O9 106°; C7-C8-O9-H15 -84°; hydrogen bond O3-H···O5 1.95 Å; hydrogen bond O9-H···O1 2.05 Å, 13.69